Calculated electron affinities of radicals (isolated molecules, 298.15 K, ±0.5 kcal/mol):

{"radical": "[CH2]C(=O)C=CC1CC1", "anion": "[CH2-]C(=O)C=CC1CC1", "electron_affinity_kcal_per_mol": 45.5}